Computed electron affinities of radicals (isolated molecules, 298.15 K, from a machine-learned potential, ±0.5 kcal/mol)

| radical | anion | electron affinity (kcal/mol) |
| --- | --- | --- |
| [CH2]C(=O)OC(C)[N+](=O)[O-] | [CH2-]C(=O)OC(C)[N+](=O)[O-] | 54.6 |